Geometry, computed (gas phase, Å, at the energy minimum)

**CCc1ccc(Br)cc1-c1ccccc1, C14H13Br**

Rotational constants (GHz): 0.774, 0.245, 0.201

28
CCc1ccc(Br)cc1-c1ccccc1 C14H13Br
C -2.955 -1.301 -0.488
C 0.616 1.926 0.631
C 0.721 -0.498 -0.154
H -2.672 0.977 -2.976
H -4.355 -0.477 -1.891
C -1.073 0.346 -1.697
H -1.344 -1.937 0.784
Br 3.661 -3.424 0.021
H 0.035 2.201 -0.248
H 3.160 1.372 1.263
H 1.351 2.717 0.785
C 1.420 -1.703 -0.255
H -1.082 1.091 1.686
C 1.348 0.630 0.401
C -0.685 -0.471 -0.633
C -1.639 -1.299 -0.040
C 2.733 -1.785 0.182
H -0.810 2.804 2.010
H 0.937 -2.567 -0.688
C 2.670 0.509 0.830
H 4.399 -0.756 1.061
H -3.682 -1.945 -0.014
C -3.333 -0.477 -1.542
C -2.387 0.343 -2.148
C 3.375 -0.684 0.726
C -0.315 1.849 1.841
H -0.336 0.971 -2.184
H 0.243 1.587 2.739

**CCc1ccc(NC(C)=O)c(O)c1, C10H13NO2**

Rotational constants (GHz): 2.071, 0.404, 0.363

26
CCc1ccc(NC(C)=O)c(O)c1 C10H13NO2
H -0.189 1.498 -3.838
C 0.453 -0.423 0.723
H 1.863 -1.387 1.875
C 1.095 1.045 -1.093
O -1.769 -0.160 1.650
H 2.019 -3.190 3.062
C 0.956 -3.410 3.016
H -1.682 -1.117 1.840
H 2.370 -0.441 -0.223
H -1.852 1.475 -3.262
C 1.392 0.023 -0.207
O -1.004 -2.651 1.896
H 0.537 -3.364 4.019
C -0.528 2.708 -2.072
C -0.816 0.166 0.752
N 0.882 -1.407 1.656
H -1.324 3.331 -1.662
H 0.809 -4.420 2.641
C 0.185 -2.463 2.135
H -2.091 1.622 -0.113
H -1.236 2.892 -4.118
C -0.167 1.641 -1.076
H 0.334 3.358 -2.236
C -1.103 1.184 -0.158
C -0.979 2.111 -3.404
H 1.843 1.378 -1.800

**CCc1ccc(S(C)(=O)=O)cc1C(N)=O, C10H13NO3S**

Rotational constants (GHz): 0.978, 0.329, 0.272

28
CCc1ccc(S(C)(=O)=O)cc1C(N)=O C10H13NO3S
H 0.456 2.876 -2.722
C 0.489 -0.322 -1.828
O -0.230 -0.334 3.183
H 3.305 -0.924 1.225
S -1.425 1.458 -2.638
N -2.320 -0.372 2.327
C -0.613 0.437 -1.453
O -2.779 1.644 -2.205
C 0.677 -1.150 0.454
C -0.447 -0.386 0.806
C 2.635 -1.260 2.017
H 1.964 -1.715 -1.158
H -1.069 3.677 -3.199
C 1.115 -1.107 -0.873
H -1.957 0.991 0.112
H 2.295 -0.395 2.580
H -2.704 -0.418 3.253
C -1.090 0.400 -0.150
H -0.726 3.381 -1.469
C -0.595 3.010 -2.482
C 1.437 -2.006 1.430
C -0.964 -0.375 2.214
H 0.826 -0.307 -2.855
O -1.137 0.937 -3.942
H 0.787 -2.332 2.239
H 1.782 -2.896 0.901
H 3.197 -1.910 2.686
H -2.907 -0.600 1.547